## Effects of one substituent (computed, isolated molecules, 298.15 K, ±2 kJ/mol)

### Bond dissociation enthalpy

{"substituent": "carboxy", "molecule": "O=C(O)CC(O)c1ccncc1", "product": "O=C(O)C[CH]c1ccncc1 + [OH]", "bond_dissociation_enthalpy_kj_per_mol": 360}
{"substituent": "H", "molecule": "CC(O)c1ccncc1", "product": "C[CH]c1ccncc1 + [OH]", "bond_dissociation_enthalpy_kj_per_mol": 351}
{"substituent": "methoxymethyl", "molecule": "COCCC(O)c1ccncc1", "product": "COCC[CH]c1ccncc1 + [OH]", "bond_dissociation_enthalpy_kj_per_mol": 361}
{"substituent": "acetoxy", "molecule": "CC(=O)OCC(O)c1ccncc1", "product": "CC(=O)OC[CH]c1ccncc1 + [OH]", "bond_dissociation_enthalpy_kj_per_mol": 358}
{"substituent": "formyl", "molecule": "O=CCC(O)c1ccncc1", "product": "O=CC[CH]c1ccncc1 + [OH]", "bond_dissociation_enthalpy_kj_per_mol": 359}
{"substituent": "amino", "molecule": "NCC(O)c1ccncc1", "product": "NC[CH]c1ccncc1 + [OH]", "bond_dissociation_enthalpy_kj_per_mol": 366}

### Proton affinity

{"substituent": "methoxycarbonyl", "molecule": "COC(=O)c1cc(CN)on1", "product": "COC(=O)c1cc(CN)o[nH+]1", "proton_affinity_kj_per_mol": 880}
{"substituent": "phenyl", "molecule": "NCc1cc(-c2ccccc2)no1", "product": "NCc1cc(-c2ccccc2)[nH+]o1", "proton_affinity_kj_per_mol": 911}
{"substituent": "ethyl", "molecule": "CCc1cc(CN)on1", "product": "CCc1cc(CN)o[nH+]1", "proton_affinity_kj_per_mol": 905}
{"substituent": "H", "molecule": "NCc1ccno1", "product": "NCc1cc[nH+]o1", "proton_affinity_kj_per_mol": 877}
{"substituent": "methyl", "molecule": "Cc1cc(CN)on1", "product": "Cc1cc(CN)o[nH+]1", "proton_affinity_kj_per_mol": 899}
{"substituent": "cyclopropyl", "molecule": "NCc1cc(C2CC2)no1", "product": "NCc1cc(C2CC2)[nH+]o1", "proton_affinity_kj_per_mol": 909}
{"substituent": "bromo", "molecule": "NCc1cc(Br)no1", "product": "NCc1cc(Br)[nH+]o1", "proton_affinity_kj_per_mol": 866}
{"substituent": "benzyl", "molecule": "NCc1cc(Cc2ccccc2)no1", "product": "NCc1cc(Cc2ccccc2)[nH+]o1", "proton_affinity_kj_per_mol": 919}
{"substituent": "vinyl", "molecule": "C=Cc1cc(CN)on1", "product": "C=Cc1cc(CN)o[nH+]1", "proton_affinity_kj_per_mol": 898}
{"substituent": "dimethylamino", "molecule": "CN(C)c1cc(CN)on1", "product": "CN(C)c1cc(CN)o[nH+]1", "proton_affinity_kj_per_mol": 945}
{"substituent": "aminomethyl", "molecule": "NCc1cc(CN)on1", "product": "NCc1cc(CN)o[nH+]1", "proton_affinity_kj_per_mol": 923}
{"substituent": "fluoro", "molecule": "NCc1cc(F)no1", "product": "NCc1cc(F)[nH+]o1", "proton_affinity_kj_per_mol": 848}
{"substituent": "methylsulfonyl", "molecule": "CS(=O)(=O)c1cc(CN)on1", "product": "CS(=O)(=O)c1cc(CN)o[nH+]1", "proton_affinity_kj_per_mol": 850}
{"substituent": "formyl", "molecule": "NCc1cc(C=O)no1", "product": "NCc1cc(C=O)[nH+]o1", "proton_affinity_kj_per_mol": 850}
{"substituent": "methoxy", "molecule": "COc1cc(CN)on1", "product": "COc1cc(CN)o[nH+]1", "proton_affinity_kj_per_mol": 900}
{"substituent": "trifluoromethyl", "molecule": "NCc1cc(C(F)(F)F)no1", "product": "NCc1cc(C(F)(F)F)[nH+]o1", "proton_affinity_kj_per_mol": 837}
{"substituent": "mercapto", "molecule": "NCc1cc(S)no1", "product": "NCc1cc(S)[nH+]o1", "proton_affinity_kj_per_mol": 882}
{"substituent": "tert-butyl", "molecule": "CC(C)(C)c1cc(CN)on1", "product": "CC(C)(C)c1cc(CN)o[nH+]1", "proton_affinity_kj_per_mol": 915}
{"substituent": "hydroxymethyl", "molecule": "NCc1cc(CO)no1", "product": "NCc1cc(CO)[nH+]o1", "proton_affinity_kj_per_mol": 908}
{"substituent": "carbamoyl", "molecule": "NCc1cc(C(N)=O)no1", "product": "NCc1cc(C(N)=O)[nH+]o1", "proton_affinity_kj_per_mol": 867}
{"substituent": "ethynyl", "molecule": "C#Cc1cc(CN)on1", "product": "C#Cc1cc(CN)o[nH+]1", "proton_affinity_kj_per_mol": 880}
{"substituent": "carboxy", "molecule": "NCc1cc(C(=O)O)no1", "product": "NCc1cc(C(=O)O)[nH+]o1", "proton_affinity_kj_per_mol": 864}
{"substituent": "acetamido", "molecule": "CC(=O)Nc1cc(CN)on1", "product": "CC(=O)Nc1cc(CN)o[nH+]1", "proton_affinity_kj_per_mol": 926}
{"substituent": "chloro", "molecule": "NCc1cc(Cl)no1", "product": "NCc1cc(Cl)[nH+]o1", "proton_affinity_kj_per_mol": 861}
{"substituent": "isopropyl", "molecule": "CC(C)c1cc(CN)on1", "product": "CC(C)c1cc(CN)o[nH+]1", "proton_affinity_kj_per_mol": 909}
{"substituent": "nitro", "molecule": "NCc1cc([N+](=O)[O-])no1", "product": "NCc1cc([N+](=O)[O-])[nH+]o1", "proton_affinity_kj_per_mol": 818}
{"substituent": "methylthio", "molecule": "CSc1cc(CN)on1", "product": "CSc1cc(CN)o[nH+]1", "proton_affinity_kj_per_mol": 898}
{"substituent": "hydroxy", "molecule": "NCc1cc(O)no1", "product": "NCc1cc(O)[nH+]o1", "proton_affinity_kj_per_mol": 883}
{"substituent": "acetoxy", "molecule": "CC(=O)Oc1cc(CN)on1", "product": "CC(=O)Oc1cc(CN)o[nH+]1", "proton_affinity_kj_per_mol": 908}
{"substituent": "amino", "molecule": "NCc1cc(N)no1", "product": "NCc1cc(N)[nH+]o1", "proton_affinity_kj_per_mol": 918}
{"substituent": "cyano", "molecule": "N#Cc1cc(CN)on1", "product": "N#Cc1cc(CN)o[nH+]1", "proton_affinity_kj_per_mol": 820}
{"substituent": "acetyl", "molecule": "CC(=O)c1cc(CN)on1", "product": "CC(=O)c1cc(CN)o[nH+]1", "proton_affinity_kj_per_mol": 868}